Bonds broken and formed (computed, gas phase, 298.15 K, bond dissociation enthalpies in kJ/mol, ±2 kJ/mol)

C#CC1CC(=O)N(F)C1 + water (O) → O=C1CC(O)CN1F + acetylene (C#C)
Broken: C-C in C#CC1CC(=O)N(F)C1 514, O-H in water (O) 496
Formed: C-O in O=C1CC(O)CN1F 394, C-H in acetylene (C#C) 557
ΔH = 1010 - 951 = 59 kJ/mol

C#CC1CC(=O)N(NC(C)=O)C1 + ammonia (N) → aminoacetylene (C#CN) + CC(=O)NN1CCCC1=O
Broken: C-C in C#CC1CC(=O)N(NC(C)=O)C1 513, N-H in ammonia (N) 449
Formed: C-N in aminoacetylene (C#CN) 505, C-H in CC(=O)NN1CCCC1=O 413
ΔH = 962 - 918 = 44 kJ/mol

C#CC1CC(=O)N(SC)C1 + chlorine (ClCl) → hydrogen chloride (Cl) + C#CC1CN(SC)C(=O)C1Cl
Broken: H-C in C#CC1CC(=O)N(SC)C1 404, Cl-Cl in chlorine (ClCl) 242
Formed: H-Cl in hydrogen chloride (Cl) 431, C-Cl in C#CC1CN(SC)C(=O)C1Cl 325
ΔH = 646 - 756 = -110 kJ/mol